# Reaction thermochemistry (computed, gas phase, 298.15 K, ±4 kJ/mol)

reaction: type | reaction enthalpy (kJ/mol) | ΔG (kJ/mol)
C#CCC=Cc1cccc(C(=O)OC)c1 + hydrogen chloride, Cl → C#CCC(Cl)Cc1cccc(C(=O)OC)c1: addition of hydrogen chloride to the C=C bond | -58 | -10
C#CCC=Cc1cccc(C(=O)OC)c1 + chlorine, ClCl → C#CC(Cl)C=Cc1cccc(C(=O)OC)c1 + hydrogen chloride, Cl: chlorination of a saturated carbon | -108 | -105